**Bond lengths and angles of F[C@H]1C=C([SiH3])C1, computed (isolated molecules, atoms numbered as in the SMILES, hydrogens last)**

bond	length (Å)
F1-C2	1.382
C2-C3	1.503
C3=C4	1.349
C4-Si5	1.853
C4-C6	1.532
C6-C2	1.549

angle	value (degrees)
F1-C2-C3	116.4
F1-C2-C6	115.2
C3-C2-C6	86.8
C2-C3-C4	94.2
C3-C4-Si5	132.9
C3-C4-C6	93.2
Si5-C4-C6	133.9
C4-C6-C2	85.5